Conformers (computed, isolated molecules, atoms numbered as in the SMILES, hydrogens last, machine-learned potential, ±0.004 eV):

**C1CC[C@@H](COC2CC2)[C@@H]2[C@@H](C1)CC[C@@H]1SCSC[C@H]21**

conformer: shape | relative energy (eV)
1: C3-C4-C5-O6 76°; C4-C5-O6-C7 -174°; C5-O6-C7-C8 152°; C4 on C10 equatorial; C12 on C11 equatorial; S16 on C15 equatorial; C19 on C20 axial; C14 on C15 axial; C10 on C20 equatorial | 0.000
2: C3-C4-C5-O6 -174°; C4-C5-O6-C7 -175°; C5-O6-C7-C8 -153° | 0.033
3: C3-C4-C5-O6 -145°; C4-C5-O6-C7 172°; C5-O6-C7-C8 154°; C4 on C10 equatorial; C12 on C11 equatorial; S16 on C15 equatorial; C19 on C20 axial; C14 on C15 axial; C10 on C20 equatorial | 0.057
4: C3-C4-C5-O6 57°; C4-C5-O6-C7 179°; C5-O6-C7-C8 85° | 0.090

**C1CC[C@@H](COC2CC2)[C@@H]2[C@@H](C1)CC[C@H]1SCSC[C@@H]21**

1: C3-C4-C5-O6 -155°; C4-C5-O6-C7 179°; C5-O6-C7-C8 -84° | 0.000
2: C3-C4-C5-O6 -58°; C4-C5-O6-C7 -180°; C5-O6-C7-C8 151° | 0.002
3: C3-C4-C5-O6 -55°; C4-C5-O6-C7 -68°; C5-O6-C7-C8 -73° | 0.022
4: C3-C4-C5-O6 78°; C4-C5-O6-C7 178°; C5-O6-C7-C8 -83° | 0.044
5: C3-C4-C5-O6 -151°; C4-C5-O6-C7 83°; C5-O6-C7-C8 154° | 0.051

**C1CC[C@@H](COC2CC2)[C@@H]2[C@H](C1)CC[C@@H]1SCSC[C@@H]21**

1: C3-C4-C5-O6 -176°; C4-C5-O6-C7 179°; C5-O6-C7-C8 149°; C4 on C10 equatorial; C12 on C11 axial; S16 on C15 equatorial; C19 on C20 equatorial; C14 on C15 equatorial; C10 on C20 equatorial | 0.000
2: C3-C4-C5-O6 -173°; C4-C5-O6-C7 175°; C5-O6-C7-C8 -83°; C4 on C10 equatorial; C12 on C11 axial; S16 on C15 equatorial; C19 on C20 equatorial; C14 on C15 equatorial; C10 on C20 equatorial | 0.008
3: C3-C4-C5-O6 53°; C4-C5-O6-C7 -180°; C5-O6-C7-C8 -82°; C4 on C10 equatorial; C12 on C11 axial; S16 on C15 equatorial; C19 on C20 equatorial; C14 on C15 equatorial; C10 on C20 equatorial | 0.068
4: C3-C4-C5-O6 -54°; C4-C5-O6-C7 -179°; C5-O6-C7-C8 149°; C4 on C10 equatorial; C12 on C11 axial; S16 on C15 equatorial; C19 on C20 equatorial; C14 on C15 equatorial; C10 on C20 equatorial | 0.071
5: C3-C4-C5-O6 -63°; C4-C5-O6-C7 -75°; C5-O6-C7-C8 167°; C4 on C10 equatorial; C12 on C11 axial; S16 on C15 equatorial; C19 on C20 equatorial; C14 on C15 equatorial; C10 on C20 equatorial | 0.076

**CP(C)c1nnn(CC(F)(F)F)n1**

1: C1-P2-C4-N5 -144°; N6-N7-C8-C9 97°; N7-C8-C9-F10 62° | 0.000
2: C1-P2-C4-N5 152°; N6-N7-C8-C9 94°; N7-C8-C9-F10 61° | 0.009

**NN(C=O)c1cc(/C=N/O)nc2nsnc12**

1: H17-N1-N2-C3 -59°; N1-N2-C3-O4 1°; N1-N2-C5-C6 2°; C6-C7-C8-N9 3°; C8-N9-O10-H22 -179° | 0.000
2: H17-N1-N2-C3 126°; N1-N2-C3-O4 178°; N1-N2-C5-C6 -148°; C6-C7-C8-N9 0°; C8-N9-O10-H22 179°; hydrogen bond N1-H···N15 2.18 Å | 0.065
3: H17-N1-N2-C3 -6°; N1-N2-C3-O4 -2°; N1-N2-C5-C6 -138°; C6-C7-C8-N9 -3°; C8-N9-O10-H22 180°; hydrogen bond N1-H···O4 2.15 Å | 0.098
4: H17-N1-N2-C3 -57°; N1-N2-C3-O4 0°; N1-N2-C5-C6 -1°; C6-C7-C8-N9 180°; C8-N9-O10-H22 180° | 0.191
5: H17-N1-N2-C3 114°; N1-N2-C3-O4 1°; N1-N2-C5-C6 4°; C6-C7-C8-N9 0°; C8-N9-O10-H22 -180° | 0.261

**NN(C=O)c1cc(/C=N\O)nc2nsnc12**

1: H17-N1-N2-C3 57°; N1-N2-C3-O4 0°; N1-N2-C5-C6 0°; C6-C7-C8-N9 -180°; C8-N9-O10-H22 0°; hydrogen bond O10-H···N11 1.74 Å | 0.000
2: H17-N1-N2-C3 -127°; N1-N2-C3-O4 -177°; N1-N2-C5-C6 151°; C6-C7-C8-N9 -179°; C8-N9-O10-H22 0°; hydrogen bond N1-H···N15 2.17 Å; hydrogen bond O10-H···N11 1.74 Å | 0.068
3: H17-N1-N2-C3 47°; N1-N2-C3-O4 1°; N1-N2-C5-C6 1°; C6-C7-C8-N9 -5°; C8-N9-O10-H22 180° | 0.082
4: H17-N1-N2-C3 -118°; N1-N2-C3-O4 178°; N1-N2-C5-C6 -147°; C6-C7-C8-N9 14°; C8-N9-O10-H22 -180°; hydrogen bond N1-H···N15 2.18 Å | 0.148
5: H17-N1-N2-C3 49°; N1-N2-C3-O4 1°; N1-N2-C5-C6 2°; C6-C7-C8-N9 156°; C8-N9-O10-H22 -177° | 0.255